# Calculated geometry and vibrations (isolated molecules, Å, at the energy minimum)

## CO[C@H]1N[C@@H](N(C)c2nnco2)[C@H](CO)C[C@H]1[N+](=O)[O-], C10H17N5O5

37
CO[C@H]1N[C@@H](N(C)c2nnco2)[C@H](CO)C[C@H]1[N+](=O)[O-]
H 3.58 1.46 -0.15
O -0.50 -1.74 0.77
O 2.16 -2.18 2.68
N -3.49 0.85 -2.43
O 2.49 2.51 -1.58
H 2.80 0.53 -1.44
C 0.25 0.81 -0.68
H 1.05 -0.01 1.98
C 2.67 1.37 -0.76
O -3.32 1.45 -0.31
H -1.23 0.22 1.86
C 1.80 -1.35 0.51
C 1.79 0.01 1.18
H 0.28 1.44 -1.57
O 2.04 -3.59 1.04
H 1.30 2.05 0.71
C -2.10 1.10 -0.80
H 0.57 -2.55 -0.79
H 2.76 0.20 1.65
H -5.17 1.48 -1.29
H -1.52 -3.30 -0.14
C 0.50 -1.61 -0.23
N -2.15 0.72 -2.05
N -1.02 1.20 -0.01
C -1.20 1.23 1.43
H -2.39 -2.37 1.10
N 2.01 -2.46 1.50
C -1.70 -2.30 0.27
H -2.14 1.74 1.65
H -0.40 1.79 1.89
H 2.62 -1.46 -0.19
C 1.48 1.12 0.17
H 2.53 3.29 -1.03
H -0.39 -0.72 -1.87
N 0.32 -0.55 -1.17
H -2.14 -1.67 -0.51
C -4.12 1.27 -1.40

Harmonic vibrations (cm^-1): 34, 50, 65, 74, 92, 103, 107, 140, 146, 153, 171, 184, 195, 214, 242, 245, 277, 304, 316, 328, 350, 406, 421, 453, 507, 516, 541, 576, 638, 651, 656, 701, 745, 751, 771, 808, 811, 854, 891, 937, 940, 950, 960, 984, 996, 1016, 1028, 1046, 1088, 1108, 1111, 1118, 1125, 1151, 1154, 1180, 1187, 1191, 1206, 1228, 1235, 1243, 1273, 1287, 1316, 1338, 1358, 1379, 1388, 1394, 1405, 1414, 1425, 1426, 1431, 1456, 1464, 1483, 1499, 1503, 1507, 1513, 1516, 1527, 1538, 1574, 1614, 1657, 3009, 3020, 3045, 3051, 3062, 3074, 3076, 3096, 3108, 3116, 3133, 3143, 3144, 3163, 3302, 3558, 3842
Zero-point energy: 791 kJ/mol
Entropy at 298.15 K (vibrations below 60 cm^-1 counted as 60): 591.4 J/(mol K)
Rotational constants (GHz): 0.520, 0.261, 0.208

## COCC[SiH2]CCO, C5H14O2Si

22
COCC[SiH2]CCO
C 1.98 -0.14 1.19
C -1.74 0.02 -0.61
H 2.85 -0.16 1.84
H 1.96 -1.08 0.64
O -1.04 -0.91 0.20
H -2.76 0.12 -0.23
H -1.03 1.76 0.43
C -1.63 -2.20 0.18
H 1.15 2.38 -1.93
H -1.04 -2.84 0.83
H 2.07 1.97 0.81
O 0.86 -0.04 2.05
C 2.08 1.04 0.23
H -1.49 2.03 -1.24
H 0.08 -0.32 1.54
H -1.80 -0.37 -1.63
H 3.06 1.00 -0.27
H 0.90 -0.00 -2.04
H -1.62 -2.61 -0.83
C -0.99 1.33 -0.58
Si 0.81 1.17 -1.14
H -2.66 -2.16 0.54

Harmonic vibrations (cm^-1): 58, 70, 86, 101, 174, 193, 216, 224, 251, 320, 407, 475, 554, 623, 661, 683, 700, 751, 801, 886, 947, 957, 966, 994, 1006, 1057, 1099, 1160, 1184, 1184, 1192, 1212, 1233, 1264, 1317, 1321, 1407, 1418, 1430, 1452, 1460, 1482, 1500, 1514, 1518, 1533, 2214, 2222, 2988, 3005, 3009, 3013, 3024, 3045, 3068, 3072, 3082, 3093, 3146, 3720
Zero-point energy: 495 kJ/mol
Entropy at 298.15 K (vibrations below 60 cm^-1 counted as 60): 429.4 J/(mol K)
Rotational constants (GHz): 1.910, 1.289, 0.899

## COC(CC(F)F)(OC)C1CCC1, C9H16F2O2

29
COC(CC(F)F)(OC)C1CCC1
H -2.62 0.93 -2.35
C 1.28 -2.20 1.05
H -2.53 -0.80 -2.75
F 1.32 2.55 -1.01
C 0.40 -0.08 0.35
C 1.78 0.41 -0.09
H -0.83 1.51 -0.38
H 1.98 0.09 -1.11
H -0.80 0.29 3.38
C -2.13 -0.01 -2.11
H 0.91 -3.21 1.14
H -1.75 0.74 1.94
O 0.29 0.38 1.69
H -2.90 0.17 0.01
H 1.65 2.33 0.94
H -0.09 -0.79 -2.24
H -1.24 -0.95 2.18
C 1.97 1.90 -0.00
H -0.14 0.93 -2.68
C -0.59 0.16 -2.07
H 2.53 -0.03 0.57
F 3.30 2.19 -0.17
H 2.26 -2.22 0.56
H -2.00 -1.32 -0.36
C -2.10 -0.26 -0.59
H 1.39 -1.77 2.05
C -0.71 0.44 -0.55
O 0.33 -1.48 0.29
C -0.95 0.10 2.32

Harmonic vibrations (cm^-1): 41, 78, 97, 110, 115, 126, 138, 182, 201, 220, 227, 283, 313, 326, 378, 385, 434, 517, 558, 563, 654, 668, 742, 792, 847, 888, 929, 946, 964, 974, 1003, 1043, 1072, 1099, 1102, 1122, 1151, 1159, 1183, 1184, 1194, 1205, 1213, 1225, 1238, 1257, 1264, 1265, 1280, 1291, 1305, 1347, 1400, 1414, 1437, 1468, 1471, 1478, 1483, 1492, 1504, 1511, 1518, 1521, 1526, 3028, 3034, 3067, 3068, 3076, 3078, 3085, 3099, 3106, 3120, 3128, 3134, 3140, 3142, 3143, 3144
Zero-point energy: 650 kJ/mol
Entropy at 298.15 K (vibrations below 60 cm^-1 counted as 60): 491.4 J/(mol K)
Rotational constants (GHz): 0.916, 0.647, 0.500

## OCc1cc(C(F)F)[nH]n1, C5H6F2N2O

16
OCc1cc(C(F)F)[nH]n1
H 2.18 -0.40 -2.02
F -2.13 -1.68 2.04
C 0.31 -0.86 0.10
H 0.73 -1.85 0.10
H -1.34 1.64 1.12
N -0.20 1.25 -0.52
H 0.65 -0.41 -2.90
C -1.09 -0.86 2.30
H 0.87 2.02 -2.25
C 0.48 0.16 -0.86
N -0.79 0.95 0.64
C -0.51 -0.30 1.05
O 1.53 1.43 -2.61
F -1.57 0.16 3.07
H -0.36 -1.41 2.90
C 1.24 0.14 -2.15

Harmonic vibrations (cm^-1): 4, 34, 110, 152, 220, 281, 312, 339, 432, 505, 552, 593, 675, 682, 741, 805, 839, 1004, 1031, 1041, 1089, 1102, 1118, 1174, 1208, 1250, 1303, 1344, 1367, 1390, 1434, 1461, 1513, 1522, 1528, 1622, 3009, 3083, 3118, 3268, 3680, 3798
Zero-point energy: 309 kJ/mol
Entropy at 298.15 K (vibrations below 60 cm^-1 counted as 60): 401.7 J/(mol K)
Rotational constants (GHz): 4.210, 0.642, 0.585

## CN(C)[C@H]1CC[C@H](S(N)(=O)=O)[C@@H]2CCCC[C@H]21, C12H24N2O2S

41
CN(C)[C@H]1CC[C@H](S(N)(=O)=O)[C@@H]2CCCC[C@H]21
H -1.13 1.41 -1.85
H 1.08 -2.87 -0.10
H -2.23 0.23 1.90
C -0.31 -2.61 1.54
O 0.32 -0.59 -4.06
H 0.63 3.96 -0.18
C -0.74 0.06 0.37
N 0.70 2.14 0.89
C 0.91 -0.48 -1.52
H -1.38 2.09 0.51
C -0.46 1.57 0.19
N 0.43 -2.76 -2.92
H 1.54 4.00 1.32
C 0.45 -0.81 -0.08
C 0.65 3.59 0.85
H -2.34 -2.13 1.08
H 1.84 1.40 -1.18
H 1.32 -0.54 0.54
H 1.14 0.68 2.34
H -0.47 -3.68 1.65
H 1.76 2.29 2.66
H -0.65 -0.09 2.56
H 0.78 -2.95 -3.85
S -0.10 -1.20 -2.84
H -0.29 -3.41 -2.65
C -1.59 -1.84 1.82
H 0.45 -2.33 2.28
H -0.60 -2.63 -0.55
H -0.15 2.83 -1.57
C 0.18 -2.30 0.14
H 1.22 1.22 -2.81
H -1.99 -2.09 2.80
H -1.54 -0.15 -0.34
H 0.05 1.96 2.92
C 0.91 1.74 2.27
C -0.25 1.78 -1.32
C 1.00 1.03 -1.76
C -1.31 -0.34 1.74
H 1.88 -0.94 -1.70
H -0.23 3.99 1.37
O -1.48 -1.21 -2.46

Harmonic vibrations (cm^-1): 14, 66, 73, 84, 126, 146, 174, 201, 210, 240, 251, 268, 295, 319, 328, 336, 352, 377, 400, 407, 424, 453, 468, 486, 492, 512, 551, 590, 629, 670, 679, 715, 783, 828, 846, 865, 880, 892, 898, 911, 937, 1000, 1009, 1014, 1023, 1052, 1069, 1076, 1079, 1095, 1097, 1116, 1125, 1127, 1148, 1159, 1173, 1185, 1188, 1217, 1238, 1261, 1272, 1282, 1296, 1306, 1316, 1328, 1336, 1354, 1363, 1371, 1372, 1381, 1386, 1389, 1392, 1398, 1420, 1422, 1443, 1476, 1488, 1490, 1491, 1495, 1500, 1505, 1507, 1518, 1524, 1529, 1592, 2911, 2936, 2947, 3006, 3015, 3023, 3035, 3037, 3042, 3059, 3062, 3071, 3074, 3076, 3080, 3089, 3089, 3109, 3126, 3128, 3144, 3148, 3529, 3642
Zero-point energy: 963 kJ/mol
Entropy at 298.15 K (vibrations below 60 cm^-1 counted as 60): 539.7 J/(mol K)
Rotational constants (GHz): 0.605, 0.376, 0.269